**Computed isomers (gas phase, 298.15 K, ±0.2 kcal/mol)**

C7H16Si

{"isomer": "CC(C)(C)[C@H]1C[C@@H]1[SiH3]", "enthalpy_above_the_lowest_of_these_kcal_per_mol": 0.0}
{"isomer": "CC(C)(C)[C@H]1C[C@H]1[SiH3]", "enthalpy_above_the_lowest_of_these_kcal_per_mol": 3.0}

C6H10ClN3O2S

{"isomer": "N#C[C@H]1CNC[C@H](S(N)(=O)=O)[C@H]1Cl", "enthalpy_above_the_lowest_of_these_kcal_per_mol": 0.0}
{"isomer": "N#C[C@H]1CNC[C@@H](S(N)(=O)=O)[C@@H]1Cl", "enthalpy_above_the_lowest_of_these_kcal_per_mol": 0.6}
{"isomer": "N#C[C@H]1CNC[C@H](S(N)(=O)=O)[C@@H]1Cl", "enthalpy_above_the_lowest_of_these_kcal_per_mol": 0.6}
{"isomer": "N#C[C@H]1CNC[C@@H](S(N)(=O)=O)[C@H]1Cl", "enthalpy_above_the_lowest_of_these_kcal_per_mol": 1.6}

C5H7N5O2S

{"isomer": "CC(=O)[C@H](N/C=N/O)c1nnsn1", "enthalpy_above_the_lowest_of_these_kcal_per_mol": 0.0}
{"isomer": "CC(=O)[C@H](N/C=N\\O)c1nnsn1", "enthalpy_above_the_lowest_of_these_kcal_per_mol": 0.2}

C7H6N4S

{"isomer": "C(=C/c1ccn[nH]1)/c1cnsn1", "enthalpy_above_the_lowest_of_these_kcal_per_mol": 0.0}
{"isomer": "C(=C\\c1ccn[nH]1)/c1cnsn1", "enthalpy_above_the_lowest_of_these_kcal_per_mol": 1.8}